Acidities (computed, isolated molecules, 298.15 K, machine-learned potential, ±0.02 eV)

CC(=O)NC(NC(=O)c1ccccc1)C(=O)O

ion formed: atom | deprotonation enthalpy (eV)
CC(=O)NC([N-]C(=O)c1ccccc1)C(=O)O: N | 14.162
CC(=O)NC(NC(=O)c1ccccc1)C(=O)[O-]: O | 14.196
CC(=O)[N-]C(NC(=O)c1ccccc1)C(=O)O: N | 14.421
CC(=O)N[C-](NC(=O)c1ccccc1)C(=O)O: C | 15.190

NCc1cccc(C=CCO)c1

NCc1cccc(C=CC[O-])c1: O | 15.856
[NH-]Cc1cccc(C=CCO)c1: N | 16.779

CSc1cccc(CCN)c1

CSc1cccc(CC[NH-])c1: N | 16.855